## Computed enthalpies of homolysis (isolated molecules, 298.15 K, machine-learned potential, ±0.4 kcal/mol)

### C#CC1C2CC12

bond: radicals formed | enthalpy of homolysis (kcal/mol)
C-H: [C]#CC1C2CC12 + hydrogen atom ([H]) | 132.5
C-C: [C]#C + [CH]1C2CC12 | 125.7
C-H: C#CC1[C]2CC21 + hydrogen atom ([H]) | 112.9
C-H: C#CC1C2[CH]C12 + hydrogen atom ([H]) | 101.2
C-H: C#C[C]1C2CC12 + hydrogen atom ([H]) | 93.7

### C#CCC1C2C(Cl)C12

C-H: [C]#CCC1C2C(Cl)C12 + hydrogen atom ([H]) | 133.4
C-C: [C]#C + [CH2]C1C2C(Cl)C12 | 124.5
C-H: C#CCC1[C]2C(Cl)C21 + hydrogen atom ([H]) | 112.8
C-H: C#CC[C]1C2C(Cl)C12 + hydrogen atom ([H]) | 101.4
C-H: C#CCC1C2[C](Cl)C12 + hydrogen atom ([H]) | 100.9
C-H: C#C[CH]C1C2C(Cl)C12 + hydrogen atom ([H]) | 87.0
C-Cl: C#CCC1C2[CH]C21 + chlorine atom ([Cl]) | 86.5
C-C: C#C[CH2] + ClC1C2[CH]C12 | 81.8